Bonds broken and formed, computed (gas phase, 298.15 K, bond dissociation enthalpies in kcal/mol, machine-learned potential, ±0.5 kcal/mol):

CNS(=O)(=O)CSC + O → CNS(=O)(=O)CO + CS: ΔH 12.1 kcal/mol
  broken: C-S in CNS(=O)(=O)CSC 76.3, O-H in O 118.6
  formed: C-O in CNS(=O)(=O)CO 96.7, S-H in CS 86.1

NCC(O)CO[N+](=O)[O-] + BrBr → NCC(O)Br + O=[N+]([O-])OCBr: ΔH -6.6 kcal/mol
  broken: C-C in NCC(O)CO[N+](=O)[O-] 85.3, Br-Br in BrBr 46.0
  formed: C-Br in NCC(O)Br 70.3, C-Br in O=[N+]([O-])OCBr 67.6